Bond strengths, calculated (gas phase, 298.15 K, ±0.5 kcal/mol):

CCCC=NCC=O:

bond	radicals formed	bond dissociation enthalpy (kcal/mol)
C-C	[CH3] + [CH2]CC=NCC=O	89.7
C-C	[CH2]C + [CH2]C=NCC=O	77.9
C-C	[CH2]CC + [CH]=NCC=O	91.2
C-N	CCCC=[N] + [CH2]C=O	67.0
C-C	[CH2]N=CCCC + [CH]=O	71.2
C-H	[CH2]CCC=NCC=O + [H]	101.4
C-H	C[CH]CC=NCC=O + [H]	99.0
C-H	CC[CH]C=NCC=O + [H]	87.8
C-H	CCC[C]=NCC=O + [H]	97.2
C-H	CCCC=N[CH]C=O + [H]	82.3
C-H	CCCC=NC[C]=O + [H]	89.8

CCCC=NCCC:

bond	radicals formed	bond dissociation enthalpy (kcal/mol)
C-C	[CH3] + [CH2]CC=NCCC	89.6
C-C	[CH2]C + [CH2]C=NCCC	77.5
C-C	[CH2]CC + [CH]=NCCC	89.7
C-N	CCCC=[N] + [CH2]CC	75.1
C-C	[CH2]N=CCCC + [CH2]C	77.9
C-C	[CH2]CN=CCCC + [CH3]	90.3
C-H	[CH2]CCC=NCCC + [H]	101.7
C-H	C[CH]CC=NCCC + [H]	98.9
C-H	CC[CH]C=NCCC + [H]	87.8
C-H	CCC[C]=NCCC + [H]	96.5
C-H	CC[CH]N=CCCC + [H]	87.1
C-H	C[CH]CN=CCCC + [H]	99.4
C-H	[CH2]CCN=CCCC + [H]	101.4

CCCC=NCS:

bond	radicals formed	bond dissociation enthalpy (kcal/mol)
C-C	[CH3] + [CH2]CC=NCS	90.1
C-C	[CH2]C + [CH2]C=NCS	77.6
C-C	[CH2]CC + [CH]=NCS	91.1
C-N	CCCC=[N] + [CH2]S	68.3
C-S	[CH2]N=CCCC + [SH]	63.0
C-H	[CH2]CCC=NCS + [H]	101.3
C-H	C[CH]CC=NCS + [H]	98.7
C-H	CC[CH]C=NCS + [H]	87.5
C-H	CCC[C]=NCS + [H]	97.2
C-H	CCCC=N[CH]S + [H]	82.7
S-H	CCCC=NC[S] + [H]	87.3

CCCC=NCSC:

bond	radicals formed	bond dissociation enthalpy (kcal/mol)
C-C	[CH3] + [CH2]CC=NCSC	89.8
C-C	[CH2]C + [CH2]C=NCSC	77.7
C-C	[CH2]CC + [CH]=NCSC	91.1
C-N	CCCC=[N] + [CH2]SC	67.4
C-S	[CH2]N=CCCC + C[S]	61.9
C-S	CCCC=NC[S] + [CH3]	74.4
C-H	[CH2]CCC=NCSC + [H]	101.4
C-H	C[CH]CC=NCSC + [H]	99.4
C-H	CC[CH]C=NCSC + [H]	87.3
C-H	CCC[C]=NCSC + [H]	97.1
C-H	CCCC=N[CH]SC + [H]	81.5
C-H	[CH2]SCN=CCCC + [H]	94.5

CCCC=NC[N+](=O)[O-]:

bond	radicals formed	bond dissociation enthalpy (kcal/mol)
C-C	[CH3] + [CH2]CC=NC[N+](=O)[O-]	90.5
C-C	[CH2]C + [CH2]C=NC[N+](=O)[O-]	79.1
C-C	[CH2]CC + [CH]=NC[N+](=O)[O-]	93.0
C-N	CCCC=[N] + [CH2][N+](=O)[O-]	74.1
C-H	[CH2]CCC=NC[N+](=O)[O-] + [H]	101.6
C-H	C[CH]CC=NC[N+](=O)[O-] + [H]	98.7
C-H	CC[CH]C=NC[N+](=O)[O-] + [H]	87.9
C-H	CCC[C]=NC[N+](=O)[O-] + [H]	98.0
C-H	CCCC=N[CH][N+](=O)[O-] + [H]	86.8
C-N	[CH2]N=CCCC + O=[N+][O-]	48.7

CCCN=CCBr:

bond	radicals formed	bond dissociation enthalpy (kcal/mol)
C-C	[CH3] + [CH2]CN=CCBr	90.2
C-C	[CH2]C + [CH2]N=CCBr	76.7
C-N	[CH2]CC + [N]=CCBr	77.2
C-C	[CH]=NCCC + [CH2]Br	88.9
C-Br	[CH2]C=NCCC + [Br]	58.7
C-H	[CH2]CCN=CCBr + [H]	101.6
C-H	C[CH]CN=CCBr + [H]	99.7
C-H	CC[CH]N=CCBr + [H]	84.6
C-H	CCCN=[C]CBr + [H]	98.8
C-H	CCCN=C[CH]Br + [H]	88.4